## Bond dissociation enthalpy by substituent, calculated (gas phase, 298.15 K, ±0.6 kcal/mol)

substituent	molecule	product	bond dissociation enthalpy (kcal/mol)
tert-butyl	CC(C)(C)CNC(=O)NCCc1ccccc1	CC(C)(C)CNC(=O)[N]CCc1ccccc1 + [H]	102.9
methylthio	CSCNC(=O)NCCc1ccccc1	CSCNC(=O)[N]CCc1ccccc1 + [H]	103.3
nitro	O=C(NCCc1ccccc1)NC[N+](=O)[O-]	O=C([N]CCc1ccccc1)NC[N+](=O)[O-] + [H]	105.7
cyclopropyl	O=C(NCCc1ccccc1)NCC1CC1	O=C([N]CCc1ccccc1)NCC1CC1 + [H]	102.5
methyl	CCNC(=O)NCCc1ccccc1	CCNC(=O)[N]CCc1ccccc1 + [H]	102.9
trifluoromethyl	O=C(NCCc1ccccc1)NCC(F)(F)F	O=C([N]CCc1ccccc1)NCC(F)(F)F + [H]	104.3
dimethylamino	CN(C)CNC(=O)NCCc1ccccc1	CN(C)CNC(=O)[N]CCc1ccccc1 + [H]	106.5
fluoro	O=C(NCF)NCCc1ccccc1	O=C([N]CCc1ccccc1)NCF + [H]	106.0
amino	NCNC(=O)NCCc1ccccc1	NCNC(=O)[N]CCc1ccccc1 + [H]	103.6
bromo	O=C(NCBr)NCCc1ccccc1	O=C([N]CCc1ccccc1)NCBr + [H]	104.3
carboxy	O=C(O)CNC(=O)NCCc1ccccc1	O=C(O)CNC(=O)[N]CCc1ccccc1 + [H]	104.6
cyano	N#CCNC(=O)NCCc1ccccc1	N#CCNC(=O)[N]CCc1ccccc1 + [H]	104.6
vinyl	C=CCNC(=O)NCCc1ccccc1	C=CCNC(=O)[N]CCc1ccccc1 + [H]	103.3
H	CNC(=O)NCCc1ccccc1	CNC(=O)[N]CCc1ccccc1 + [H]	102.7
methylsulfonyl	CS(=O)(=O)CNC(=O)NCCc1ccccc1	CS(=O)(=O)CNC(=O)[N]CCc1ccccc1 + [H]	102.9
methoxycarbonyl	COC(=O)CNC(=O)NCCc1ccccc1	COC(=O)CNC(=O)[N]CCc1ccccc1 + [H]	103.8
chloro	O=C(NCCl)NCCc1ccccc1	O=C([N]CCc1ccccc1)NCCl + [H]	104.8
ethyl	CCCNC(=O)NCCc1ccccc1	CCCNC(=O)[N]CCc1ccccc1 + [H]	102.8
hydroxy	O=C(NCO)NCCc1ccccc1	O=C([N]CCc1ccccc1)NCO + [H]	105.0
methoxy	COCNC(=O)NCCc1ccccc1	COCNC(=O)[N]CCc1ccccc1 + [H]	103.5

substituent	molecule	product	bond dissociation enthalpy (kcal/mol)
trifluoromethyl	O=CCC(O)C(F)(F)F	[CH2]C=O + O[CH]C(F)(F)F	81.4
phenyl	O=CCC(O)c1ccccc1	[CH2]C=O + O[CH]c1ccccc1	69.9
fluoromethyl	O=CCC(O)CF	[CH2]C=O + O[CH]CF	80.8
ethyl	CCC(O)CC=O	CC[CH]O + [CH2]C=O	82.2
ethynyl	C#CC(O)CC=O	C#C[CH]O + [CH2]C=O	68.7
propynyl	CC#CC(O)CC=O	CC#C[CH]O + [CH2]C=O	68.9
2-thienyl	O=CCC(O)c1cccs1	[CH2]C=O + O[CH]c1cccs1	68.4
4-pyridyl	O=CCC(O)c1ccncc1	[CH2]C=O + O[CH]c1ccncc1	69.5
difluoromethyl	O=CCC(O)C(F)F	[CH2]C=O + O[CH]C(F)F	82.4
benzyl	O=CCC(O)Cc1ccccc1	[CH2]C=O + O[CH]Cc1ccccc1	81.8
4-aminophenyl	Nc1ccc(C(O)CC=O)cc1	Nc1ccc([CH]O)cc1 + [CH2]C=O	70.0
cyclopropyl	O=CCC(O)C1CC1	[CH2]C=O + O[CH]C1CC1	80.4
acetyl	CC(=O)C(O)CC=O	CC(=O)[CH]O + [CH2]C=O	64.8
H	O=CCCO	[CH2]C=O + [CH2]O	81.6
4-methoxyphenyl	COc1ccc(C(O)CC=O)cc1	COc1ccc([CH]O)cc1 + [CH2]C=O	70.4
allyl	C=CCC(O)CC=O	C=CC[CH]O + [CH2]C=O	80.9
cyclobutyl	O=CCC(O)C1CCC1	[CH2]C=O + O[CH]C1CCC1	81.1
isopropenyl	C=C(C)C(O)CC=O	C=C(C)[CH]O + [CH2]C=O	67.2
acetamido	CC(=O)NC(O)CC=O	CC(=O)N[CH]O + [CH2]C=O	78.9
amino	NC(O)CC=O	N[CH]O + [CH2]C=O	81.9